**Geometry and vibrations of CC(=O)O/C=C/C=N\CC(=O)O, C7H9NO4 (calculated, isolated molecules, Å, at the energy minimum)**

Harmonic vibrations (cm^-1): 26, 45, 59, 70, 88, 110, 150, 157, 216, 267, 300, 406, 472, 490, 526, 577, 593, 604, 654, 714, 795, 860, 900, 906, 934, 977, 1013, 1022, 1023, 1072, 1167, 1177, 1236, 1243, 1255, 1293, 1324, 1346, 1412, 1422, 1437, 1450, 1479, 1486, 1678, 1709, 1838, 1848, 3039, 3068, 3090, 3121, 3143, 3189, 3209, 3211, 3564
Zero-point energy: 4.368 eV
Entropy at 298.15 K (vibrations below 60 cm^-1 counted as 60): 478.4 J/(mol K)
Rotational constants (GHz): 3.636, 0.253, 0.237

21
C7H9NO4
C 0.0824 -0.1473 -0.0443
H 1.0481 1.4223 -2.2718
C -3.7745 -0.4855 2.5976
H -0.1808 0.8831 -0.2343
H 1.4726 -1.7727 -0.3891
H -0.5030 -1.9413 0.9685
C 3.1215 1.7563 -2.5501
O -1.8309 -0.3799 1.2796
O 4.0484 0.8352 -2.8218
C -0.7000 -0.9054 0.7300
N 2.1470 -0.1418 -1.3571
H 3.7466 0.0185 -2.3813
C -2.5747 -1.2131 2.0877
H 1.9159 1.8957 -0.8127
O 3.1866 2.8879 -2.9423
H -4.3398 -1.1385 3.2515
H -3.4593 0.4081 3.1317
C 1.2853 -0.7260 -0.6174
C 1.9621 1.2580 -1.6976
H -4.3889 -0.1688 1.7573
O -2.2647 -2.3448 2.3159